## Electron affinities of radicals, calculated (gas phase, 298.15 K, from a machine-learned potential, ±0.6 kcal/mol)

radical: anion; electron affinity (kcal/mol)
[C]#CCNC(=O)OCC=C: [C-]#CCNC(=O)OCC=C; 77.5
C#CC[N]C(=O)OCC=C: C#CC[N-]C(=O)OCC=C; 68.9
[CH2]C(=O)NC=NC(=O)Cc1ccc(Cl)cc1: [CH2-]C(=O)NC=NC(=O)Cc1ccc(Cl)cc1; 63.9
CC(=O)[N]C=NC(=O)Cc1ccc(Cl)cc1: CC(=O)[N-]C=NC(=O)Cc1ccc(Cl)cc1; 90.2
CC(=O)NC=NC(=O)[CH]c1ccc(Cl)cc1: CC(=O)NC=NC(=O)[CH-]c1ccc(Cl)cc1; 59.8
[CH2]C(=O)NCC=CCN: [CH2-]C(=O)NCC=CCN; 40.9
CC(=O)[N]CC=CCN: CC(=O)[N-]CC=CCN; 67.7
CO[CH]C(=O)Nc1cccc(C(N)=O)c1: CO[CH-]C(=O)Nc1cccc(C(N)=O)c1; 38.7
COCC(=O)[N]c1cccc(C(N)=O)c1: COCC(=O)[N-]c1cccc(C(N)=O)c1; 73.1
COCC(=O)Nc1cccc(C([NH])=O)c1: COCC(=O)Nc1cccc(C([NH-])=O)c1; 73.1
CN(CC1CO1)C(=O)[CH]C(C)(C)C: CN(CC1CO1)C(=O)[CH-]C(C)(C)C; 39.8
COC(=O)[C]1CCC(C(=O)O)C(SC)C1: COC(=O)[C-]1CCC(C(=O)O)C(SC)C1; 42.0
COC(=O)C1CC[C](C(=O)O)C(SC)C1: COC(=O)C1CC[C-](C(=O)O)C(SC)C1; 48.0
COC(=O)C1CCC(C([O])=O)C(SC)C1: COC(=O)C1CCC(C(=O)[O-])C(SC)C1; 85.4
CCC(c1nnns1)(c1nnoc1C(F)(F)F)C(C)(O)[N]NC: CCC(c1nnns1)(c1nnoc1C(F)(F)F)C(C)(O)[N-]NC; 38.3
[C]#Cc1cnc(C(=O)OC)cn1: [C-]#Cc1cnc(C(=O)OC)cn1; 90.2